## Isomers, computed (isolated molecules, 298.15 K)

### C8H12ClF3 (±0.9 kJ/mol)

{"isomer": "FC(F)(F)[C@H]1CC[C@@H](CCl)CC1", "relative_enthalpy_kj_per_mol": 9}
{"isomer": "FC(F)(F)[C@H]1CC[C@H](CCl)CC1", "relative_enthalpy_kj_per_mol": 0}

### C7H13BO2 (±1.9 kJ/mol)

{"isomer": "CC(C)C=C=CCB(O)O", "relative_enthalpy_kj_per_mol": 15}
{"isomer": "OB(O)/C=C/CC1CCC1", "relative_enthalpy_kj_per_mol": 0}
{"isomer": "CC(C)CC=C=CB(O)O", "relative_enthalpy_kj_per_mol": 0}

### C6H8BNO5 (±1 kJ/mol)

{"isomer": "O=C1NC(=O)[C@@H](B(O)O)[C@H]1[C@@H]1CO1", "relative_enthalpy_kj_per_mol": 18}
{"isomer": "O=C1NC(=O)[C@@H](B(O)O)[C@H]1[C@H]1CO1", "relative_enthalpy_kj_per_mol": 14}
{"isomer": "O=C1NC(=O)[C@@H](B(O)O)[C@@H]1[C@H]1CO1", "relative_enthalpy_kj_per_mol": 3}
{"isomer": "O=C1NC(=O)[C@@H](B(O)O)[C@@H]1[C@@H]1CO1", "relative_enthalpy_kj_per_mol": 0}

### C13H12O (±1 kJ/mol)

{"isomer": "C#C/C=C(/Oc1ccccc1)C1CC1", "relative_enthalpy_kj_per_mol": 0}
{"isomer": "C#C/C=C(\\Oc1ccccc1)C1CC1", "relative_enthalpy_kj_per_mol": 0}

### C9H18N2O (±0.9 kJ/mol)

{"isomer": "CN(C)[C@@H]1CCCC[C@@H]1C(N)=O", "relative_enthalpy_kj_per_mol": 0}
{"isomer": "CN(C)[C@@H]1CCCC[C@H]1C(N)=O", "relative_enthalpy_kj_per_mol": 0}

### C11H17ClO2S (±3 kJ/mol)

{"isomer": "CO/C=C(/Cl)[C@@]12CC[C@@H]1C[C@@H](OC)CS2", "relative_enthalpy_kj_per_mol": 218}
{"isomer": "CC(=O)[C@@H]1SC[C@@H]2OCCC[C@]2(Cl)[C@H]1C", "relative_enthalpy_kj_per_mol": 0}

### C5H8F2 (±0.7 kJ/mol)

{"isomer": "F[C@@H]1CC[C@H](F)C1", "relative_enthalpy_kj_per_mol": 8}
{"isomer": "F[C@@H]1CC[C@@H](F)C1", "relative_enthalpy_kj_per_mol": 0}

### C9H11N3O (±2 kJ/mol)

{"isomer": "C=Cc1cc(/C=N/O)ccc1NN", "relative_enthalpy_kj_per_mol": 337}
{"isomer": "CO[C@@](N)(C#N)Cc1ccncc1", "relative_enthalpy_kj_per_mol": 133}
{"isomer": "CC(=O)Nc1ncc(C2CC2)cn1", "relative_enthalpy_kj_per_mol": 80}
{"isomer": "CC(=O)N[C@@H]1Cc2ncccc2N1", "relative_enthalpy_kj_per_mol": 0}